Computed reaction enthalpies from bond strengths (gas phase, 298.15 K, bond dissociation enthalpies in kJ/mol, ±2 kJ/mol)

O=Cc1ccno1 + CCl -> C + O=Cc1oncc1Cl
Broken: H-C in O=Cc1ccno1 513, C-Cl in CCl 350
Formed: H-C in C 438, C-Cl in O=Cc1oncc1Cl 420
ΔH = 863 - 858 = 5 kJ/mol

O=[N+]([O-])c1cc(S)on1 + CCl -> CS + O=[N+]([O-])c1cc(Cl)on1
Broken: S-C in O=[N+]([O-])c1cc(S)on1 394, C-Cl in CCl 350
Formed: S-C in CS 311, C-Cl in O=[N+]([O-])c1cc(Cl)on1 417
ΔH = 744 - 728 = 16 kJ/mol